Geometry (calculated, gas phase, Å, at the energy minimum)

CN[C@@H]1C[C@@H](CN)C[C@@H]1[C@@H](O)n1nc(CCO)nc1C, C13H25N5O2:

Rotational constants (GHz): 0.454, 0.189, 0.178

45
C13H25N5O2
H -1.148 -3.493 0.828
H 1.918 4.432 -0.881
H -0.945 0.523 3.631
N -2.188 -1.038 4.435
C -1.789 -0.128 3.363
H -2.648 0.919 -1.747
O 3.893 2.632 -0.730
C -1.418 -0.903 2.113
C 2.075 3.866 -1.802
C -2.068 1.290 -2.588
H -2.637 0.521 3.144
H -2.531 2.191 -2.977
H -2.068 0.515 -3.349
H -2.539 -0.517 5.227
H -0.425 -2.749 2.821
H 0.572 -1.289 2.862
C -0.681 1.646 -2.185
H 4.182 4.267 -1.869
H -1.388 -1.560 4.769
H -0.525 -4.682 -1.083
N -0.171 2.864 -2.316
N 1.405 1.514 -1.457
H 1.863 4.536 -2.635
H -2.279 -1.516 1.838
C -1.028 0.003 0.928
N 0.257 0.822 -1.674
H 1.114 -0.092 0.616
H -0.808 1.018 1.263
C 0.303 -2.052 0.879
O -0.879 -1.178 -1.818
C 0.170 -3.969 -0.643
H 1.167 -1.006 -1.612
H 0.678 -3.454 -1.458
N -0.573 -2.998 0.159
C 0.224 -0.631 0.287
H 3.689 2.839 -2.782
H 1.330 -2.430 0.868
C 0.233 -0.572 -1.237
H 3.289 1.882 -0.713
H 0.919 -4.514 -0.062
C 1.100 2.737 -1.858
H -1.844 0.070 0.210
C -0.202 -1.818 2.297
H -1.122 -1.901 -1.202
C 3.523 3.402 -1.858

CN[C@@H]1C[C@@H](CN)C[C@H]1[C@H](O)n1nc(CCO)nc1C, C13H25N5O2:

Rotational constants (GHz): 0.390, 0.296, 0.235

45
C13H25N5O2
H -1.123 2.247 -0.396
H 3.264 -0.323 -1.329
H -0.972 -1.909 3.666
H -3.745 2.256 0.941
H 0.540 -0.834 -3.056
H 3.558 0.620 0.739
H 1.910 -1.934 0.194
H -1.924 -3.101 2.777
O -1.773 2.866 -0.752
N -3.019 -0.198 1.914
N -1.703 -0.082 0.086
C 2.427 0.333 -1.088
H 2.310 -2.832 -1.846
H 2.251 2.526 1.620
H -3.650 2.898 -1.466
H 2.446 1.156 -1.806
H -2.732 -1.924 3.821
H 0.662 0.552 1.411
H 1.959 -0.431 2.104
N 0.982 2.673 -0.015
C 1.123 -1.173 0.219
C 2.546 0.808 0.379
C 2.277 2.299 0.553
H 3.108 2.869 0.123
H -4.570 1.109 -0.100
C -1.908 -2.072 3.132
N -1.262 -1.052 0.930
H 1.051 2.793 -1.018
H 0.280 0.238 -1.131
C 1.536 -0.056 1.172
C -2.961 2.161 -1.057
H 0.670 3.564 0.347
H -2.777 1.405 -1.825
C -3.587 1.509 0.163
C 1.115 -0.459 -1.139
H 1.666 -2.861 -3.478
C -2.756 0.403 0.720
N 0.878 -1.365 -2.266
H 0.034 -2.492 1.509
C -2.069 -1.112 2.007
H -0.272 -2.447 -1.250
O -0.510 -2.852 -0.391
H 2.869 -1.643 -3.031
C -0.148 -1.932 0.591
C 1.999 -2.203 -2.678

CN[C@@H]1C[C@@H](CN2CCCCC2)CC[C@@H]1NC(=O)c1ccccc1, C20H31N3O:

Rotational constants (GHz): 0.716, 0.082, 0.079

55
C20H31N3O
C -3.443 -3.174 3.720
H 5.463 0.406 -2.316
H 4.359 3.531 -0.500
H -6.219 -2.473 5.530
H 1.849 -0.201 -0.250
N -0.174 0.557 1.291
H 1.004 -1.394 -1.230
H 3.648 0.143 -3.950
H 0.329 1.566 -1.116
C 5.200 1.257 -2.948
C -3.635 -2.295 2.655
H -0.296 1.204 3.269
C -2.590 -2.280 1.582
H -3.066 -0.360 1.099
H 2.635 3.196 -2.219
C -5.703 -1.555 3.661
H -2.900 -0.258 -1.650
C 5.350 2.549 -2.157
C 1.485 0.842 -2.775
C -4.366 -3.234 4.754
H -1.114 -0.346 3.010
C 3.766 1.088 -3.419
H 0.649 -0.257 3.021
C 0.456 0.632 -1.672
N 2.836 1.093 -2.297
H -1.219 1.049 -2.978
C -0.143 -0.628 0.430
C -5.497 -2.423 4.727
H 5.869 1.248 -3.810
H 1.142 1.662 -3.434
C -0.256 0.268 2.716
H 4.556 1.792 -0.307
H 2.217 2.323 -0.736
C -1.505 -0.985 -0.193
H 0.157 -1.473 1.053
C 4.327 2.578 -1.030
H 5.178 3.400 -2.823
H 1.521 -0.063 -3.388
H 3.519 1.898 -4.132
H -4.208 -3.915 5.578
H -0.917 1.187 1.021
O -1.822 -3.216 1.425
H -0.787 -0.650 -2.865
H -2.150 1.010 -0.699
H -1.387 -1.946 -0.698
C -0.895 0.271 -2.283
C -4.774 -1.490 2.628
H -2.564 -3.803 3.711
C 2.923 2.351 -1.566
C 0.883 -0.449 -0.688
N -2.545 -1.167 0.805
H -4.966 -0.834 1.788
H -6.589 -0.938 3.627
C -1.954 0.058 -1.208
H 6.362 2.649 -1.764